Reaction thermochemistry, calculated (gas phase, 298.15 K, machine-learned potential, ±2 kJ/mol)

reaction: reaction enthalpy (kJ/mol)
- SC1CCCC1Br ⇌ SC1=CCCC1 + hydrogen bromide (Br): 61.0
- SC1=CCCC1Cl + hydrogen chloride (Cl) ⇌ SC1=CCCC1 + chlorine (ClCl): 131.3
- SC1(Br)CCCC1 ⇌ SC1=CCCC1 + hydrogen bromide (Br): 56.6
- OC1(S)CCCC1 ⇌ SC1=CCCC1 + water (O): 41.6
- OC1CCCC1S ⇌ SC1=CCCC1 + water (O): 36.6
- SC1(Cl)CCCC1 ⇌ SC1=CCCC1 + hydrogen chloride (Cl): 49.0
- mercaptocyclopentane (SC1CCCC1) ⇌ SC1=CCCC1 + hydrogen ([H][H]): 103.4
- SC1CCCC1Cl ⇌ SC1=CCCC1 + hydrogen chloride (Cl): 52.3